**Calculated deprotonation enthalpies of OCc1ccccc1O (gas phase, 298.15 K, machine-learned potential, ±2 kJ/mol)**

{"ion_formed": "[O-]c1ccccc1CO", "atom": "O", "deprotonation_enthalpy_kj_per_mol": 1424}